Reaction enthalpies from bond strengths, computed (gas phase, 298.15 K, bond dissociation enthalpies in kJ/mol, ±2 kJ/mol)

NC(=O)c1cnncn1 + ClCl (chlorine) → Clc1cnncn1 + NC(=O)Cl: ΔH -87.9 kJ/mol
  broken: C-C in NC(=O)c1cnncn1 400.6, Cl-Cl in ClCl (chlorine) 242.0
  formed: C-Cl in Clc1cnncn1 377.3, C-Cl in NC(=O)Cl 353.2

NC(=O)c1cnsc1 + O (water) → Oc1cnsc1 + NC=O (formamide): ΔH 74.5 kJ/mol
  broken: C-C in NC(=O)c1cnsc1 433.9, O-H in O (water) 496.4
  formed: C-O in Oc1cnsc1 463.2, C-H in NC=O (formamide) 392.6

NC(=O)c1nccnn1 + OO (hydrogen peroxide) → NO (hydroxylamine) + O=C(O)c1nccnn1: ΔH -84.7 kJ/mol
  broken: N-C in NC(=O)c1nccnn1 433.0, O-O in OO (hydrogen peroxide) 209.5
  formed: N-O in NO (hydroxylamine) 265.9, C-O in O=C(O)c1nccnn1 461.3

NC(=O)c1nnco1 + Br (hydrogen bromide) → NBr + O=Cc1nnco1: ΔH 193.6 kJ/mol
  broken: N-C in NC(=O)c1nnco1 438.8, Br-H in Br (hydrogen bromide) 364.7
  formed: N-Br in NBr 217.8, C-H in O=Cc1nnco1 392.1